Reaction enthalpies from bond strengths, calculated (gas phase, 298.15 K, bond dissociation enthalpies in kcal/mol, from a machine-learned potential, ±0.4 kcal/mol)

CN(C=O)CF + methane, C → N,N-dimethylformamide, CN(C)C=O + fluoromethane, CF: ΔH 10.1 kcal/mol
  broken: N-C in CN(C=O)CF 98.9, C-H in methane, C 104.7
  formed: N-C in N,N-dimethylformamide, CN(C)C=O 92.5, C-H in fluoromethane, CF 101.0